Computed conformers of COc1nccc(S)n1 (isolated molecules, atoms numbered as in the SMILES, hydrogens last, machine-learned potential, ±0.4 kJ/mol)

conformer: shape | energy above the lowest (kJ/mol)
1: C1-O2-C3-N4 1°; C6-C7-S8-H15 -179° | 0.0
2: C1-O2-C3-N4 -180°; C6-C7-S8-H15 -180° | 2.2
3: C1-O2-C3-N4 180°; C6-C7-S8-H15 0° | 4.8
4: C1-O2-C3-N4 93°; C6-C7-S8-H15 178° | 31.5